## Computed electron affinities of radicals (isolated molecules, 298.15 K, ±2 kJ/mol)

radical,anion,electron affinity (kJ/mol)
C[C](CCCc1ccccc1)C(=O)O,C[C-](CCCc1ccccc1)C(=O)O,160.0
CC(CCCc1ccccc1)C([O])=O,CC(CCCc1ccccc1)C(=O)[O-],347.4